## Tautomers (calculated, gas phase, 298.15 K, ±0.03 eV)

tautomer A: tautomer B | ΔH (A to B) (eV) | ΔG (A to B) (eV)
- NC(=O)CC(=O)NCc1ccc(C(F)(F)F)cc1: N=C(O)C=C(O)NCc1ccc(C(F)(F)F)cc1 | 1.059 | 1.101
- NC(=O)CC(=O)NCc1ccc(C(F)(F)F)cc1: N=C(O)CC(O)=NCc1ccc(C(F)(F)F)cc1 | 1.202 | 1.210
- NC(=O)CC(=O)NCc1ccc(C(F)(F)F)cc1: NC(=O)CC(O)=NCc1ccc(C(F)(F)F)cc1 | 0.554 | 0.567
- NC(=O)CC(=O)NCc1ccc(C(F)(F)F)cc1: NC(O)=CC(O)=NCc1ccc(C(F)(F)F)cc1 | 1.015 | 1.059
- NC(=O)CC(=O)NCc1ccccc1: NC(=O)C=C(O)NCc1ccccc1 | 0.357 | 0.392
- NC(=O)CC(=O)NCc1ccccc1: NC(O)=CC(O)=NCc1ccccc1 | 0.988 | 1.034
- NC(=O)CC(=O)NCc1ccccc1: N=C(O)C=C(O)NCc1ccccc1 | 0.973 | 1.016
- NC(=O)CC(=O)NCc1ccccc1: NC(O)=CC(=O)NCc1ccccc1 | 0.346 | 0.386